Electron affinities of radicals, calculated (gas phase, 298.15 K, from a machine-learned potential, ±2 kJ/mol)

radical	anion	electron affinity (kJ/mol)
COC(=O)[C]1C(=O)NC1C1CCC1	COC(=O)[C-]1C(=O)NC1C1CCC1	266
COC(=O)C1C(=O)[N]C1C1CCC1	COC(=O)C1C(=O)[N-]C1C1CCC1	304
[NH]C1COCCC1C=NO	[NH-]C1COCCC1C=NO	134
NC1COCCC1C=N[O]	NC1COCCC1C=N[O-]	169
CCC1[CH]C(=O)N(SC)C1	CCC1[CH-]C(=O)N(SC)C1	177
FC(F)[N]c1ccco1	FC(F)[N-]c1ccco1	207
C[N]c1ccnnc1Cl	C[N-]c1ccnnc1Cl	272